Computed positions (Å) and forces (meV/Å, ±9), one bond to hydrogen stretched or pressed. Atoms in the order of the SMILES, hydrogens last

molecule                     bond    relaxed length (Å)  length (Å)  force on H, away from its neighbour (meV/Å)  energy above the relaxed shape (meV)
CC(C)(C)/C=C/C=C/[C@@H]1CO1  C1–H13  1.089               1.308       -3928                                        524
OC(O)(O)Cc1ccc(F)cc1         O3–H14  0.961               0.884       5154                                         179

## CC(C)(C)/C=C/C=C/[C@@H]1CO1

27
positions, forces
C -2.603 -1.271 -1.519 -1099 3054 594
C -1.072 -1.265 -1.577 -56 250 35
C -0.610 -0.323 -2.683 4 -9 -7
C -0.583 -2.685 -1.882 -43 -18 11
C -0.549 -0.863 -0.225 -1 -26 29
C 0.237 0.182 0.061 2 1 -19
C 0.686 0.490 1.407 14 23 5
C 1.465 1.537 1.714 -17 -21 -4
C 1.882 1.847 3.087 8 9 13
C 2.179 3.221 3.499 7 7 17
O 3.238 2.298 3.255 -9 -4 -10
H -3.016 -1.609 -2.471 -68 189 35
H -3.064 -0.073 -1.270 1357 -3610 -744
H -2.960 -1.943 -0.738 -77 174 72
H 0.477 -0.310 -2.763 10 -8 -5
H -0.955 0.696 -2.504 -11 -10 5
H -1.015 -0.653 -3.640 4 6 7
H -0.999 -3.035 -2.827 -1 -11 -22
H 0.505 -2.712 -1.952 -25 16 5
H -0.889 -3.378 -1.098 -2 -14 6
H -0.861 -1.507 0.596 -1 6 -12
H 0.569 0.849 -0.726 6 5 -3
H 0.356 -0.173 2.200 -1 -3 4
H 1.818 2.207 0.938 0 0 1
H 1.556 1.151 3.853 -1 -4 -3
H 2.090 4.017 2.770 -2 5 -6
H 2.047 3.508 4.535 2 -7 -5

## OC(O)(O)Cc1ccc(F)cc1

21
positions, forces
O 1.899 -1.459 -0.703 7 19 -11
C 1.938 -0.735 0.476 3 -98 -58
O 2.923 -1.283 1.297 -2097 -3702 -2726
O 2.327 0.597 0.262 9 -23 14
C 0.557 -0.831 1.119 -17 -31 17
C -0.515 -0.143 0.321 -23 46 -17
C -1.103 -0.768 -0.782 23 -40 15
C -2.071 -0.123 -1.538 -2 21 4
C -2.443 1.161 -1.181 -32 -3 -27
F -3.383 1.789 -1.908 10 -6 1
C -1.887 1.817 -0.102 30 4 35
C -0.920 1.152 0.647 10 -21 3
H 2.799 -1.476 -1.044 -22 0 6
H 3.272 -0.616 1.761 2098 3821 2752
H 1.621 1.031 -0.228 11 -13 10
H 0.337 -1.891 1.243 8 20 -2
H 0.634 -0.383 2.108 3 -2 4
H -0.789 -1.766 -1.052 -7 13 0
H -2.536 -0.597 -2.390 -2 -5 -8
H -2.210 2.817 0.147 -3 1 -3
H -0.481 1.646 1.505 -6 -1 -12